**Proton affinities of CC=NCCc1ccccc1 (calculated, isolated molecules, 298.15 K, ±2 kJ/mol)**

| ion formed | atom | proton affinity (kJ/mol) |
| --- | --- | --- |
| CC=[NH+]CCc1ccccc1 | N | 958.9 |